Calculated conformers (gas phase, atoms numbered as in the SMILES, hydrogens last, ±0.4 kJ/mol)

CC(=O)NC[SiH2]C1CCC1

{"conformer": "1", "shape": "C1-C2-N4-C5 177°; C2-N4-C5-Si6 -90°; N4-C5-Si6-C7 57°; C5-Si6-C7-C8 -71°", "relative_energy_kj_per_mol": 0.0}
{"conformer": "2", "shape": "C1-C2-N4-C5 178°; C2-N4-C5-Si6 -103°; N4-C5-Si6-C7 67°; C5-Si6-C7-C8 -64°", "relative_energy_kj_per_mol": 0.2}
{"conformer": "3", "shape": "C1-C2-N4-C5 -176°; C2-N4-C5-Si6 88°; N4-C5-Si6-C7 -60°; C5-Si6-C7-C8 -169°", "relative_energy_kj_per_mol": 1.4}
{"conformer": "4", "shape": "C1-C2-N4-C5 179°; C2-N4-C5-Si6 134°; N4-C5-Si6-C7 -74°; C5-Si6-C7-C8 51°", "relative_energy_kj_per_mol": 1.9}

CC(=O)NC[SiH2][C@@H]1CO1

{"conformer": "1", "shape": "C1-C2-N4-C5 179°; C2-N4-C5-Si6 151°; N4-C5-Si6-C7 54°; C5-Si6-C7-C8 24°; hydrogen bond N4-H···O9 2.12 Å", "relative_energy_kj_per_mol": 0.0}
{"conformer": "2", "shape": "C1-C2-N4-C5 -178°; C2-N4-C5-Si6 -157°; N4-C5-Si6-C7 -54°; C5-Si6-C7-C8 124°; hydrogen bond N4-H···O9 2.18 Å", "relative_energy_kj_per_mol": 1.9}
{"conformer": "3", "shape": "C1-C2-N4-C5 -169°; C2-N4-C5-Si6 81°; N4-C5-Si6-C7 -41°; C5-Si6-C7-C8 138°", "relative_energy_kj_per_mol": 3.2}
{"conformer": "4", "shape": "C1-C2-N4-C5 177°; C2-N4-C5-Si6 -80°; N4-C5-Si6-C7 54°; C5-Si6-C7-C8 -100°", "relative_energy_kj_per_mol": 6.6}
{"conformer": "5", "shape": "C1-C2-N4-C5 180°; C2-N4-C5-Si6 79°; N4-C5-Si6-C7 -69°; C5-Si6-C7-C8 -104°", "relative_energy_kj_per_mol": 8.3}

CC(=O)NC[SiH2]CCO

{"conformer": "1", "shape": "C1-C2-N4-C5 -179°; C2-N4-C5-Si6 127°; N4-C5-Si6-C7 65°; C5-Si6-C7-C8 -64°; Si6-C7-C8-O9 68°; hydrogen bond N4-H···O9 2.00 Å", "relative_energy_kj_per_mol": 0.0}
{"conformer": "2", "shape": "C1-C2-N4-C5 -179°; C2-N4-C5-Si6 -144°; N4-C5-Si6-C7 -66°; C5-Si6-C7-C8 70°; Si6-C7-C8-O9 -65°; hydrogen bond N4-H···O9 2.01 Å", "relative_energy_kj_per_mol": 0.1}
{"conformer": "3", "shape": "C1-C2-N4-C5 -178°; C2-N4-C5-Si6 108°; N4-C5-Si6-C7 -66°; C5-Si6-C7-C8 -47°; Si6-C7-C8-O9 -47°", "relative_energy_kj_per_mol": 2.5}
{"conformer": "4", "shape": "C1-C2-N4-C5 -178°; C2-N4-C5-Si6 98°; N4-C5-Si6-C7 -58°; C5-Si6-C7-C8 -63°; Si6-C7-C8-O9 -178°", "relative_energy_kj_per_mol": 8.6}
{"conformer": "5", "shape": "C1-C2-N4-C5 178°; C2-N4-C5-Si6 -89°; N4-C5-Si6-C7 52°; C5-Si6-C7-C8 177°; Si6-C7-C8-O9 174°", "relative_energy_kj_per_mol": 9.1}

CC(=O)NC[SiH2]S

{"conformer": "1", "shape": "C1-C2-N4-C5 -175°; C2-N4-C5-Si6 89°; N4-C5-Si6-S7 -44°; C5-Si6-S7-H16 -35°", "relative_energy_kj_per_mol": 0.0}
{"conformer": "2", "shape": "C1-C2-N4-C5 -179°; C2-N4-C5-Si6 137°; N4-C5-Si6-S7 50°; C5-Si6-S7-H16 68°", "relative_energy_kj_per_mol": 1.4}
{"conformer": "3", "shape": "C1-C2-N4-C5 179°; C2-N4-C5-Si6 130°; N4-C5-Si6-S7 48°; C5-Si6-S7-H16 -89°", "relative_energy_kj_per_mol": 4.2}
{"conformer": "4", "shape": "C1-C2-N4-C5 -177°; C2-N4-C5-Si6 89°; N4-C5-Si6-S7 56°; C5-Si6-S7-H16 -78°", "relative_energy_kj_per_mol": 4.4}
{"conformer": "5", "shape": "C1-C2-N4-C5 -178°; C2-N4-C5-Si6 86°; N4-C5-Si6-S7 -171°; C5-Si6-S7-H16 67°", "relative_energy_kj_per_mol": 4.8}

16
CC(=O)NC[SiH2]S conformer 1, 0.0 kJ/mol
C 1.7262 -0.6472 -1.7404
C 0.5850 0.1184 -1.1243
O -0.4301 0.3874 -1.7509
N 0.7474 0.4847 0.1710
C -0.3290 1.1311 0.9032
Si -1.5020 -0.0668 1.7685
S -2.0032 -1.6794 0.4807
H 1.4020 -1.6748 -1.8950
H 1.9489 -0.2156 -2.7122
H 2.6235 -0.6458 -1.1255
H 1.5495 0.1462 0.6691
H -0.9002 1.7149 0.1813
H 0.0943 1.8308 1.6257
H -0.8546 -0.6796 2.9456
H -2.6749 0.7054 2.2238
H -1.9828 -0.9096 -0.6205

16
CC(=O)NC[SiH2]S conformer 2, 1.4 kJ/mol
C -2.6389 -0.7273 -0.1780
C -1.3665 -0.7352 0.6318
O -1.2304 -1.4386 1.6170
N -0.3803 0.0853 0.1784
C 0.9072 0.1683 0.8366
Si 2.3009 0.1857 -0.4137
S 1.9067 1.6457 -1.9256
H -2.8039 -1.7289 -0.5684
H -3.4671 -0.4875 0.4840
H -2.6171 -0.0190 -1.0032
H -0.5448 0.6466 -0.6385
H 0.9977 -0.7091 1.4795
H 0.9648 1.0428 1.4919
H 3.5795 0.4616 0.2651
H 2.3539 -1.0854 -1.1538
H 2.0385 2.6952 -1.1030

16
CC(=O)NC[SiH2]S conformer 3, 4.2 kJ/mol
C -1.8257 -0.7365 -1.7846
C -1.4195 -0.6626 -0.3335
O -1.9188 -1.3807 0.5145
N -0.4479 0.2457 -0.0446
C 0.0409 0.4485 1.3055
Si 1.9136 0.3770 1.3639
S 2.7473 1.6132 -0.1740
H -1.5927 -1.7313 -2.1574
H -2.9025 -0.6012 -1.8480
H -1.3301 0.0053 -2.4075
H -0.0936 0.8334 -0.7779
H -0.3812 -0.3510 1.9163
H -0.3233 1.3943 1.7154
H 2.3962 0.9153 2.6473
H 2.3818 -1.0025 1.1508
H 2.7556 0.6333 -1.0863

16
CC(=O)NC[SiH2]S conformer 4, 4.4 kJ/mol
C 0.2596 0.4690 2.5048
C -0.3017 -0.3104 1.3420
O -1.4378 -0.7532 1.3438
N 0.5408 -0.4925 0.2915
C 0.1011 -1.1662 -0.9205
Si -0.6277 0.0455 -2.1604
S 0.7865 1.5891 -2.5974
H 1.3022 0.7496 2.3704
H -0.3402 1.3663 2.6401
H 0.1618 -0.1338 3.4042
H 1.4356 -0.0393 0.2961
H -0.6526 -1.9002 -0.6341
H 0.9448 -1.7002 -1.3577
H -0.8781 -0.6284 -3.4473
H -1.8545 0.6483 -1.6172
H 0.5601 2.2562 -1.4583

CC(=O)NC[SiH2][S@@](C)=O

{"conformer": "1", "shape": "C1-C2-N4-C5 177°; C2-N4-C5-Si6 -125°; N4-C5-Si6-S7 -57°; C5-Si6-S7-C8 -72°; hydrogen bond N4-H···O9 1.99 Å", "relative_energy_kj_per_mol": 0.0}
{"conformer": "2", "shape": "C1-C2-N4-C5 -178°; C2-N4-C5-Si6 128°; N4-C5-Si6-S7 60°; C5-Si6-S7-C8 -159°; hydrogen bond N4-H···O9 2.01 Å", "relative_energy_kj_per_mol": 0.1}
{"conformer": "3", "shape": "C1-C2-N4-C5 -175°; C2-N4-C5-Si6 115°; N4-C5-Si6-S7 61°; C5-Si6-S7-C8 -157°; hydrogen bond N4-H···O9 2.02 Å", "relative_energy_kj_per_mol": 0.2}
{"conformer": "4", "shape": "C1-C2-N4-C5 -177°; C2-N4-C5-Si6 95°; N4-C5-Si6-S7 57°; C5-Si6-S7-C8 -116°; hydrogen bond N4-H···O9 2.01 Å", "relative_energy_kj_per_mol": 2.9}
{"conformer": "5", "shape": "C1-C2-N4-C5 178°; C2-N4-C5-Si6 -78°; N4-C5-Si6-S7 53°; C5-Si6-S7-C8 72°", "relative_energy_kj_per_mol": 11.3}

CC(=O)NC[SiH2][Si](C)(C)C

{"conformer": "1", "shape": "C1-C2-N4-C5 -180°; C2-N4-C5-Si6 24°; N4-C5-Si6-Si7 -84°; C5-Si6-Si7-C8 120°", "relative_energy_kj_per_mol": 0.0}
{"conformer": "2", "shape": "C1-C2-N4-C5 178°; C2-N4-C5-Si6 -89°; N4-C5-Si6-Si7 63°; C5-Si6-Si7-C8 174°", "relative_energy_kj_per_mol": 2.0}